Calculated positions (Å), relaxed positions (Å), forces (eV/Å, ±0.009) and work on the way back, half of force times distance (eV), a distorted molecule. Atoms in the order of the SMILES, hydrogens last

# O=C[C@@H](/C=C\c1ccncc1)CC(=O)O

| atom | x (Å) | y (Å) | z (Å) | x0 (Å) | y0 (Å) | z0 (Å) | Fx (eV/Å) | Fy (eV/Å) | Fz (eV/Å) | work (eV) |
| --- | --- | --- | --- | --- | --- | --- | --- | --- | --- | --- |
| O1 | 1.676 | -3.115 | -1.082 | 1.676 | -3.115 | -1.082 | 0.002 | 0.008 | -0.002 | 0.000 |
| C2 | 0.835 | -2.467 | -0.512 | 0.835 | -2.467 | -0.512 | -0.029 | -0.046 | 0.011 | 0.000 |
| C3 | 0.859 | -0.953 | -0.413 | 0.859 | -0.953 | -0.413 | 0.009 | 0.017 | -0.017 | 0.000 |
| C4 | 1.192 | -0.602 | 1.010 | 1.192 | -0.602 | 1.010 | -0.150 | 0.063 | -0.065 | 0.000 |
| C5 | 0.449 | 0.118 | 1.860 | 0.449 | 0.118 | 1.860 | -0.272 | -0.086 | 0.512 | 0.000 |
| C6 | -0.837 | 0.779 | 1.580 | -0.837 | 0.779 | 1.580 | 4.605 | 0.936 | -5.864 | 0.000 |
| C7 | -1.902 | 0.889 | 2.247 | -1.861 | 0.729 | 2.527 | 2.083 | -7.666 | 13.434 | 2.537 |
| C8 | -3.067 | 1.363 | 2.260 | -3.067 | 1.363 | 2.260 | -5.667 | 3.587 | -2.452 | 0.000 |
| N9 | -3.317 | 2.044 | 1.138 | -3.317 | 2.044 | 1.138 | -1.301 | 1.083 | -1.056 | 0.000 |
| C10 | -2.328 | 2.107 | 0.244 | -2.328 | 2.107 | 0.244 | -0.211 | 0.154 | -0.144 | 0.000 |
| C11 | -1.088 | 1.503 | 0.415 | -1.088 | 1.503 | 0.415 | 0.992 | 0.334 | -1.397 | 0.000 |
| C12 | 1.871 | -0.371 | -1.388 | 1.871 | -0.371 | -1.388 | 0.018 | 0.029 | 0.018 | 0.000 |
| C13 | 1.469 | -0.621 | -2.816 | 1.469 | -0.621 | -2.816 | 0.002 | -0.013 | 0.020 | 0.000 |
| O14 | 0.376 | -0.967 | -3.179 | 0.376 | -0.967 | -3.179 | -0.007 | 0.003 | 0.001 | 0.000 |
| O15 | 2.481 | -0.378 | -3.666 | 2.481 | -0.378 | -3.666 | -0.003 | 0.003 | -0.023 | 0.000 |
| H16 | -0.005 | -2.956 | 0.010 | -0.005 | -2.956 | 0.010 | 0.012 | 0.005 | -0.003 | 0.000 |
| H17 | -0.144 | -0.607 | -0.661 | -0.144 | -0.607 | -0.661 | -0.011 | -0.002 | -0.009 | 0.000 |
| H18 | 2.122 | -1.017 | 1.383 | 2.122 | -1.017 | 1.383 | -0.003 | 0.045 | 0.020 | 0.000 |
| H19 | 0.810 | 0.221 | 2.878 | 0.810 | 0.221 | 2.878 | -0.066 | 0.014 | 0.014 | 0.000 |
| H20 | -1.723 | 0.198 | 3.458 | -1.723 | 0.198 | 3.458 | -0.441 | 1.710 | -2.981 | 0.000 |
| H21 | -3.873 | 1.325 | 2.981 | -3.873 | 1.325 | 2.981 | 0.468 | -0.261 | 0.149 | 0.000 |
| H22 | -2.534 | 2.672 | -0.654 | -2.534 | 2.672 | -0.654 | 0.018 | -0.011 | 0.000 | 0.000 |
| H23 | -0.325 | 1.623 | -0.342 | -0.325 | 1.623 | -0.342 | -0.041 | 0.109 | -0.175 | 0.000 |
| H24 | 1.957 | 0.709 | -1.252 | 1.957 | 0.709 | -1.252 | -0.005 | -0.016 | 0.000 | 0.000 |
| H25 | 2.862 | -0.793 | -1.226 | 2.862 | -0.793 | -1.226 | -0.007 | -0.002 | -0.005 | 0.000 |
| H26 | 2.140 | -0.547 | -4.553 | 2.140 | -0.547 | -4.553 | 0.005 | 0.003 | 0.012 | 0.000 |

Sum of the work: 2.537 eV. Energy above the relaxed shape: 2.938 eV